## Calculated conformers (isolated molecules, atoms numbered as in the SMILES, hydrogens last, machine-learned potential, ±0.1 kcal/mol)

### CN(C)[C@H]1CCC[C@@H]2CC[C@H](CC(=O)c3ccncn3)C[C@@H]21

conformer: shape, relative energy (kcal/mol)
1: C1-N2-C4-C5 -49°; C10-C11-C12-C13 72°; C11-C12-C13-O14 5°; C12-C13-C15-C16 -178°, 0.00
2: C1-N2-C4-C5 45°; C10-C11-C12-C13 -60°; C11-C12-C13-O14 -83°; C12-C13-C15-C16 -173°, 0.84
3: C1-N2-C4-C5 63°; C10-C11-C12-C13 167°; C11-C12-C13-O14 -8°; C12-C13-C15-C16 -178°, 2.78
4: C1-N2-C4-C5 63°; C10-C11-C12-C13 57°; C11-C12-C13-O14 -102°; C12-C13-C15-C16 -173°, 3.05
5: C1-N2-C4-C5 64°; C10-C11-C12-C13 66°; C11-C12-C13-O14 10°; C12-C13-C15-C16 -178°, 3.11

### COCOC(=O)O

1: C1-O2-C3-O4 -68°; O2-C3-O4-C5 -85°; C3-O4-C5-O6 -7°; O4-C5-O7-H13 179°, 0.00
2: C1-O2-C3-O4 -75°; O2-C3-O4-C5 102°; C3-O4-C5-O6 0°; O4-C5-O7-H13 180°, 0.17
3: C1-O2-C3-O4 -70°; O2-C3-O4-C5 -178°; C3-O4-C5-O6 0°; O4-C5-O7-H13 -180°, 0.70
4: C1-O2-C3-O4 73°; O2-C3-O4-C5 -178°; C3-O4-C5-O6 0°; O4-C5-O7-H13 1°, 2.25
5: C1-O2-C3-O4 70°; O2-C3-O4-C5 178°; C3-O4-C5-O6 179°; O4-C5-O7-H13 -180°, 3.84

13
COCOC(=O)O conformer 1, 0.00 kcal/mol
C -1.758 0.239 -1.021
O -1.347 -0.036 0.310
C -0.274 0.725 0.709
O 0.921 0.367 -0.002
C 1.594 -0.662 0.517
O 1.371 -1.220 1.554
O 2.594 -0.964 -0.320
H -0.982 -0.031 -1.736
H -2.645 -0.358 -1.204
H -2.001 1.298 -1.136
H -0.411 1.780 0.469
H -0.127 0.556 1.769
H 3.067 -1.695 0.091

13
COCOC(=O)O conformer 2, 0.17 kcal/mol
C -1.699 -0.232 -0.590
O -1.510 0.164 0.762
C -0.303 0.772 1.003
O 0.779 -0.181 1.026
C 1.532 -0.247 -0.068
O 1.408 0.396 -1.076
O 2.478 -1.169 0.137
H -1.501 0.599 -1.268
H -1.046 -1.066 -0.849
H -2.733 -0.546 -0.676
H -0.066 1.534 0.261
H -0.340 1.170 2.010
H 3.001 -1.192 -0.672

13
COCOC(=O)O conformer 3, 0.70 kcal/mol
C -0.129 -1.652 -1.434
O 1.027 -1.000 -0.929
C 0.803 -0.338 0.245
O -0.032 0.811 -0.042
C -0.290 1.558 1.021
O 0.099 1.356 2.142
O -1.060 2.586 0.648
H -0.561 -2.307 -0.673
H 0.195 -2.247 -2.281
H -0.875 -0.928 -1.757
H 1.756 0.010 0.632
H 0.281 -0.950 0.983
H -1.215 3.100 1.447

13
COCOC(=O)O conformer 4, 2.25 kcal/mol
C -0.291 0.162 2.060
O 0.897 0.350 1.305
C 0.877 -0.298 0.101
O -0.024 0.418 -0.779
C -0.166 -0.147 -1.987
O 0.368 -1.150 -2.356
O -1.001 0.569 -2.748
H -0.478 -0.903 2.217
H -1.148 0.612 1.561
H -0.132 0.647 3.017
H 0.516 -1.326 0.178
H 1.874 -0.268 -0.325
H -1.290 1.335 -2.243

### C[C@H](CN1CSCC[C@H]2SCC[C@H]2C1)Oc1cncnn1

1: C1-C2-C3-N4 177°; C2-C3-N4-C5 -60°; C1-C2-O15-C16 -86°; C2-O15-C16-C17 -171°, 0.00
2: C1-C2-C3-N4 -59°; C2-C3-N4-C5 128°; C1-C2-O15-C16 -158°; C2-O15-C16-C17 179°, 0.99
3: C1-C2-C3-N4 59°; C2-C3-N4-C5 73°; C1-C2-O15-C16 -81°; C2-O15-C16-C17 179°, 1.55
4: C1-C2-C3-N4 174°; C2-C3-N4-C5 -62°; C1-C2-O15-C16 63°; C2-O15-C16-C17 180°, 2.99

### C[C@H](CN1CSCC[C@H]2SCC[C@@H]2C1)Oc1cncnn1

1: C1-C2-C3-N4 78°; C2-C3-N4-C5 -145°; C1-C2-O15-C16 -158°; C2-O15-C16-C17 -180°, 0.00
2: C1-C2-C3-N4 -60°; C2-C3-N4-C5 85°; C1-C2-O15-C16 -156°; C2-O15-C16-C17 178°, 0.16
3: C1-C2-C3-N4 178°; C2-C3-N4-C5 89°; C1-C2-O15-C16 -88°; C2-O15-C16-C17 -172°, 0.56
4: C1-C2-C3-N4 77°; C2-C3-N4-C5 -154°; C1-C2-O15-C16 -158°; C2-O15-C16-C17 179°, 1.43
5: C1-C2-C3-N4 175°; C2-C3-N4-C5 -79°; C1-C2-O15-C16 -82°; C2-O15-C16-C17 -178°, 1.60

### C[C@H](CN1CSCC[C@@H]2SCC[C@H]2C1)Oc1cncnn1

1: C1-C2-C3-N4 -179°; C2-C3-N4-C5 152°; C1-C2-O15-C16 -145°; C2-O15-C16-C17 -173°, 0.00
2: C1-C2-C3-N4 178°; C2-C3-N4-C5 161°; C1-C2-O15-C16 -91°; C2-O15-C16-C17 -176°, 1.04
3: C1-C2-C3-N4 175°; C2-C3-N4-C5 -88°; C1-C2-O15-C16 -92°; C2-O15-C16-C17 -169°, 1.06
4: C1-C2-C3-N4 79°; C2-C3-N4-C5 -146°; C1-C2-O15-C16 -157°; C2-O15-C16-C17 -179°, 1.15
5: C1-C2-C3-N4 172°; C2-C3-N4-C5 150°; C1-C2-O15-C16 -88°; C2-O15-C16-C17 -176°, 2.69

### C[C@]12CCO[C@H]1[C@](B(O)O)([Si](C)(C)C)CO2

1: C6-C7-B8-O9 -13°; C7-B8-O9-H25 11°; C7-B8-O10-H26 -179°; C6-C7-Si11-C12 -43°; hydrogen bond O9-H···O5 1.86 Å, 0.00
2: C6-C7-B8-O9 -6°; C7-B8-O9-H25 11°; C7-B8-O10-H26 -178°; C6-C7-Si11-C12 -38°; hydrogen bond O9-H···O5 1.82 Å, 0.65
3: C6-C7-B8-O9 120°; C7-B8-O9-H25 178°; C7-B8-O10-H26 177°; C6-C7-Si11-C12 -81°, 5.94